**Conformers (computed, gas phase, atoms numbered as in the SMILES, hydrogens last, machine-learned potential, ±0.1 kcal/mol)**

CC#C/C=C\[C@@H](O)S

{"conformer": "1", "shape": "C4-C5-C6-O7 134°; C5-C6-O7-H15 169°; C5-C6-S8-H16 -55°", "energy_above_the_lowest_kcal_per_mol": 0.00}
{"conformer": "2", "shape": "C4-C5-C6-O7 -36°; C5-C6-O7-H15 52°; C5-C6-S8-H16 168°", "energy_above_the_lowest_kcal_per_mol": 0.07}
{"conformer": "3", "shape": "C4-C5-C6-O7 129°; C5-C6-O7-H15 71°; C5-C6-S8-H16 178°", "energy_above_the_lowest_kcal_per_mol": 0.58}
{"conformer": "4", "shape": "C4-C5-C6-O7 129°; C5-C6-O7-H15 71°; C5-C6-S8-H16 178°", "energy_above_the_lowest_kcal_per_mol": 0.59}
{"conformer": "5", "shape": "C4-C5-C6-O7 119°; C5-C6-O7-H15 -54°; C5-C6-S8-H16 -56°", "energy_above_the_lowest_kcal_per_mol": 1.89}

CC#C/C=C/[C@@H](O)[S@@](C)=O

{"conformer": "1", "shape": "C4-C5-C6-O7 -3°; C5-C6-O7-H17 87°; C5-C6-S8-C9 162°; hydrogen bond O7-H···O10 1.93 Å", "energy_above_the_lowest_kcal_per_mol": 0.00}
{"conformer": "2", "shape": "C4-C5-C6-O7 135°; C5-C6-O7-H17 161°; C5-C6-S8-C9 85°; hydrogen bond O7-H···O10 2.11 Å", "energy_above_the_lowest_kcal_per_mol": 0.57}
{"conformer": "3", "shape": "C4-C5-C6-O7 -10°; C5-C6-O7-H17 166°; C5-C6-S8-C9 80°; hydrogen bond O7-H···O10 2.16 Å", "energy_above_the_lowest_kcal_per_mol": 1.12}
{"conformer": "4", "shape": "C4-C5-C6-O7 -147°; C5-C6-O7-H17 85°; C5-C6-S8-C9 164°; hydrogen bond O7-H···O10 1.99 Å", "energy_above_the_lowest_kcal_per_mol": 2.19}
{"conformer": "5", "shape": "C4-C5-C6-O7 3°; C5-C6-O7-H17 -164°; C5-C6-S8-C9 -56°", "energy_above_the_lowest_kcal_per_mol": 2.98}

CC#C/C=C/[C@@H](O)[S@](C)=O

{"conformer": "1", "shape": "C4-C5-C6-O7 -4°; C5-C6-O7-H17 160°; C5-C6-S8-C9 -54°; hydrogen bond O7-H···O10 2.00 Å", "energy_above_the_lowest_kcal_per_mol": 0.00}
{"conformer": "2", "shape": "C4-C5-C6-O7 147°; C5-C6-O7-H17 158°; C5-C6-S8-C9 -51°; hydrogen bond O7-H···O10 2.00 Å", "energy_above_the_lowest_kcal_per_mol": 0.52}
{"conformer": "3", "shape": "C4-C5-C6-O7 125°; C5-C6-O7-H17 74°; C5-C6-S8-C9 43°; hydrogen bond O7-H···O10 2.20 Å", "energy_above_the_lowest_kcal_per_mol": 3.65}
{"conformer": "4", "shape": "C4-C5-C6-O7 -16°; C5-C6-O7-H17 84°; C5-C6-S8-C9 30°; hydrogen bond O7-H···O10 2.00 Å", "energy_above_the_lowest_kcal_per_mol": 3.82}
{"conformer": "5", "shape": "C4-C5-C6-O7 11°; C5-C6-O7-H17 46°; C5-C6-S8-C9 167°", "energy_above_the_lowest_kcal_per_mol": 4.38}

CC#C/C=C\[C@@H](O)[S@@](C)=O

{"conformer": "1", "shape": "C4-C5-C6-O7 143°; C5-C6-O7-H17 160°; C5-C6-S8-C9 87°; hydrogen bond O7-H···O10 2.09 Å", "energy_above_the_lowest_kcal_per_mol": 0.00}
{"conformer": "2", "shape": "C4-C5-C6-O7 163°; C5-C6-O7-H17 91°; C5-C6-S8-C9 158°; hydrogen bond O7-H···O10 1.89 Å", "energy_above_the_lowest_kcal_per_mol": 0.54}
{"conformer": "3", "shape": "C4-C5-C6-O7 -27°; C5-C6-O7-H17 63°; C5-C6-S8-C9 169°", "energy_above_the_lowest_kcal_per_mol": 2.96}
{"conformer": "4", "shape": "C4-C5-C6-O7 -27°; C5-C6-O7-H17 64°; C5-C6-S8-C9 168°", "energy_above_the_lowest_kcal_per_mol": 3.05}

CC#C/C=C\[C@@H](O)[S@](C)=O

{"conformer": "1", "shape": "C4-C5-C6-O7 157°; C5-C6-O7-H17 160°; C5-C6-S8-C9 -52°; hydrogen bond O7-H···O10 2.01 Å", "energy_above_the_lowest_kcal_per_mol": 0.00}
{"conformer": "2", "shape": "C4-C5-C6-O7 137°; C5-C6-O7-H17 74°; C5-C6-S8-C9 45°; hydrogen bond O7-H···O10 2.24 Å", "energy_above_the_lowest_kcal_per_mol": 2.76}
{"conformer": "3", "shape": "C4-C5-C6-O7 -18°; C5-C6-O7-H17 161°; C5-C6-S8-C9 -57°; hydrogen bond O7-H···O10 2.01 Å", "energy_above_the_lowest_kcal_per_mol": 3.28}
{"conformer": "4", "shape": "C4-C5-C6-O7 -16°; C5-C6-O7-H17 25°; C5-C6-S8-C9 169°", "energy_above_the_lowest_kcal_per_mol": 3.59}

CC#C/C=C\[C@@H](O)c1ccc(C)cc1

{"conformer": "1", "shape": "C4-C5-C6-O7 127°; C5-C6-O7-H21 -57°; C5-C6-C8-C9 -111°", "energy_above_the_lowest_kcal_per_mol": 0.00}
{"conformer": "2", "shape": "C4-C5-C6-O7 122°; C5-C6-O7-H21 -54°; C5-C6-C8-C9 79°", "energy_above_the_lowest_kcal_per_mol": 0.10}
{"conformer": "3", "shape": "C4-C5-C6-O7 141°; C5-C6-O7-H21 174°; C5-C6-C8-C9 96°", "energy_above_the_lowest_kcal_per_mol": 0.27}
{"conformer": "4", "shape": "C4-C5-C6-O7 141°; C5-C6-O7-H21 174°; C5-C6-C8-C9 95°", "energy_above_the_lowest_kcal_per_mol": 0.28}
{"conformer": "5", "shape": "C4-C5-C6-O7 140°; C5-C6-O7-H21 174°; C5-C6-C8-C9 95°", "energy_above_the_lowest_kcal_per_mol": 0.28}